# Electron affinities of radicals (computed, isolated molecules, 298.15 K, ±0.4 kcal/mol)

radical: anion; electron affinity (kcal/mol)
O=C1C[C]1S: O=C1C[C-]1S; 47.9
O=C1CC1[S]: O=C1CC1[S-]; 54.4